Proton affinities (computed, gas phase, 298.15 K, ±0.5 kcal/mol)

CCC[Si](C)(CNO)c1c(Br)c(C=O)cc2ncoc12

ion formed: atom, proton affinity (kcal/mol)
CCC[Si](C)(C[NH2+]O)c1c(Br)c(C=O)cc2ncoc12: N, 219.5
CCC[Si](C)(CNO)c1c(Br)c(C=O)cc2[nH+]coc12: N, 212.4
CCC[Si](C)(CNO)c1c(Br)c(C=[OH+])cc2ncoc12: O, 207.4

CC#CC=CC=O

CC#CC=CC=[OH+]: O, 202.3

CC(=O)Nc1ccc(C(N)=O)[nH]1

CC(=O)Nc1ccc(C(N)=[OH+])[nH]1: O, 221.8
CC(=[OH+])Nc1ccc(C(N)=O)[nH]1: O, 208.7

CS(=O)C(O)CC(=O)CCCO

CS(=[OH+])C(O)CC(=O)CCCO: O, 225.1
CS(=O)C(O)CC(=O)CCC[OH2+]: O, 221.7

CS(=O)(=O)c1nc([N+](=O)[O-])co1

CS(=O)(=O)c1[nH+]c([N+](=O)[O-])co1: N, 191.0
CS(=O)(=[OH+])c1nc([N+](=O)[O-])co1: O, 178.8